# Geometry, computed (gas phase, Å, at the energy minimum)

25
C8H15NO
H -1.329 -1.398 -1.503
H 2.283 -1.289 -0.798
O -1.480 1.127 0.688
H 1.181 -1.719 -3.003
C -0.124 1.516 0.581
H 0.671 -0.305 1.374
H 1.804 0.596 0.342
C -0.531 2.564 2.817
H 1.272 2.719 1.756
C 1.063 -2.399 -2.161
H -1.540 2.181 2.842
C 0.262 2.325 1.776
H -0.184 3.153 3.653
H 1.113 -2.342 -0.003
H -1.783 0.989 -1.347
C -1.868 0.372 -0.445
H 1.804 -3.192 -2.248
C 0.763 0.286 0.447
H -2.911 0.104 -0.294
H 0.002 2.121 -0.327
C -1.016 -0.869 -0.604
H 0.080 -2.862 -2.228
N 0.386 -0.492 -0.724
C 1.256 -1.654 -0.853
H -1.175 -1.533 0.262
SMILES: C=C[C@H]1CN(CC)CCO1

23
C7H13NO2
C -1.126 -2.923 1.581
H -1.450 1.310 -0.758
H -1.958 -2.308 1.891
C -0.746 1.198 1.263
N 0.618 0.866 -0.709
H 0.120 1.523 1.849
H 0.817 -2.998 0.794
H -0.012 1.150 -2.714
H 1.308 -1.090 -0.921
O 1.313 2.552 -2.193
C 0.885 1.220 -2.085
H 1.089 -0.589 1.467
O -0.926 -0.200 1.408
H -1.643 1.666 1.663
C -0.015 -2.373 1.097
H 1.636 0.522 -2.465
H -0.380 2.645 -0.282
H 2.066 2.649 -1.605
H -1.214 -3.994 1.681
H -0.451 -0.926 -1.128
C -0.546 1.574 -0.188
C 0.421 -0.568 -0.558
C 0.194 -0.905 0.912
SMILES: C=C[C@H]1CN(CO)CCO1